## Calculated deprotonation enthalpies of C=CC=C(C(=O)C(F)(F)F)c1ccc(N)cc1 (isolated molecules, 298.15 K, ±0.6 kcal/mol)

ion formed,atom,deprotonation enthalpy (kcal/mol)
C=CC=C(C(=O)C(F)(F)F)c1ccc([NH-])cc1,N,352.2